Acidities of O=C(C(O)c1cccc2onnc12)C1(C(F)F)CCC(CO)CN1 (computed, gas phase, 298.15 K, ±0.03 eV):

{"ion_formed": "O=C([C-](O)c1cccc2onnc12)C1(C(F)F)CCC(CO)CN1", "atom": "C", "deprotonation_enthalpy_ev": 14.450}
{"ion_formed": "O=C(C([O-])c1cccc2onnc12)C1(C(F)F)CCC(CO)CN1", "atom": "O", "deprotonation_enthalpy_ev": 15.016}
{"ion_formed": "O=C(C(O)c1cccc2onnc12)C1(C(F)F)CCC(C[O-])CN1", "atom": "O", "deprotonation_enthalpy_ev": 15.410}